# Bond strengths, computed (isolated molecules, 298.15 K, ±0.02 eV)

## CCC(=O)CS

| bond | radicals formed | bond dissociation enthalpy (eV) |
| --- | --- | --- |
| C-C | methyl radical, [CH3] + [CH2]C(=O)CS | 3.666 |
| C-C | ethyl radical, [CH2]C + O=[C]CS | 3.653 |
| C-C | CC[C]=O + [CH2]S | 3.336 |
| C-S | [CH2]C(=O)CC + sulfanyl radical, [SH] | 2.970 |
| C-H | [CH2]CC(=O)CS + hydrogen atom, [H] | 4.412 |
| C-H | C[CH]C(=O)CS + hydrogen atom, [H] | 3.952 |
| C-H | CCC(=O)[CH]S + hydrogen atom, [H] | 3.548 |
| S-H | CCC(=O)C[S] + hydrogen atom, [H] | 3.805 |

## CCC(=O)Cc1ccc(OC)cc1

| bond | radicals formed | bond dissociation enthalpy (eV) |
| --- | --- | --- |
| C-C | methyl radical, [CH3] + [CH2]C(=O)Cc1ccc(OC)cc1 | 3.671 |
| C-C | ethyl radical, [CH2]C + COc1ccc(C[C]=O)cc1 | 3.654 |
| C-C | CC[C]=O + [CH2]c1ccc(OC)cc1 | 3.090 |
| C-C | [CH2]C(=O)CC + COc1cc[c]cc1 | 4.250 |
| C-O | CCC(=O)Cc1cc[c]cc1 + methoxy radical, C[O] | 4.418 |
| C-O | CCC(=O)Cc1ccc([O])cc1 + methyl radical, [CH3] | 2.791 |
| C-H | [CH2]CC(=O)Cc1ccc(OC)cc1 + hydrogen atom, [H] | 4.408 |
| C-H | C[CH]C(=O)Cc1ccc(OC)cc1 + hydrogen atom, [H] | 3.965 |
| C-H | CCC(=O)[CH]c1ccc(OC)cc1 + hydrogen atom, [H] | 3.571 |
| C-H | CCC(=O)Cc1[c]cc(OC)cc1 + hydrogen atom, [H] | 4.880 |
| C-H | CCC(=O)Cc1c[c]c(OC)cc1 + hydrogen atom, [H] | 4.886 |
| C-H | [CH2]Oc1ccc(CC(=O)CC)cc1 + hydrogen atom, [H] | 4.234 |

## CCC(=O)Cc1ccccc1

| bond | radicals formed | bond dissociation enthalpy (eV) |
| --- | --- | --- |
| C-C | methyl radical, [CH3] + [CH2]C(=O)Cc1ccccc1 | 3.671 |
| C-C | ethyl radical, [CH2]C + O=[C]Cc1ccccc1 | 3.656 |
| C-C | CC[C]=O + benzyl radical, [CH2]c1ccccc1 | 3.101 |
| C-C | [CH2]C(=O)CC + phenyl radical, [c]1ccccc1 | 4.207 |
| C-H | [CH2]CC(=O)Cc1ccccc1 + hydrogen atom, [H] | 4.408 |
| C-H | C[CH]C(=O)Cc1ccccc1 + hydrogen atom, [H] | 3.961 |
| C-H | CCC(=O)[CH]c1ccccc1 + hydrogen atom, [H] | 3.685 |
| C-H | CCC(=O)Cc1[c]cccc1 + hydrogen atom, [H] | 4.914 |
| C-H | CCC(=O)Cc1c[c]ccc1 + hydrogen atom, [H] | 4.882 |
| C-H | CCC(=O)Cc1cc[c]cc1 + hydrogen atom, [H] | 4.897 |

## CCC(=O)Cc1ccco1

| bond | radicals formed | bond dissociation enthalpy (eV) |
| --- | --- | --- |
| C-C | methyl radical, [CH3] + [CH2]C(=O)Cc1ccco1 | 3.663 |
| C-C | ethyl radical, [CH2]C + O=[C]Cc1ccco1 | 3.693 |
| C-C | CC[C]=O + [CH2]c1ccco1 | 2.949 |
| C-C | [CH2]C(=O)CC + [c]1ccco1 | 4.595 |
| C-H | [CH2]CC(=O)Cc1ccco1 + hydrogen atom, [H] | 4.407 |
| C-H | C[CH]C(=O)Cc1ccco1 + hydrogen atom, [H] | 3.950 |
| C-H | CCC(=O)[CH]c1ccco1 + hydrogen atom, [H] | 3.520 |
| C-H | CCC(=O)Cc1[c]cco1 + hydrogen atom, [H] | 5.202 |
| C-H | CCC(=O)Cc1c[c]co1 + hydrogen atom, [H] | 5.201 |
| C-H | CCC(=O)Cc1cc[c]o1 + hydrogen atom, [H] | 5.203 |